Computed enthalpies of isomers of C18H25F3N2O (isolated molecules, 298.15 K, machine-learned potential, ±1 kcal/mol)

| isomer | enthalpy above the lowest of these (kcal/mol) |
| --- | --- |
| C[C@@H]([C@@H]1CCCc2ccccc2N1)[C@H]1CC[C@H](C(F)(F)F)[C@H](O)N1 | 0.0 |
| FC(F)(F)O[C@@H]1CCC[C@H]1NC[C@@H]1CCCCc2cccnc2C1 | 8.8 |
| C=C[C@@H](N[C@@H]1CC[C@H](O)[C@H](CCN)C1)c1ccccc1C(F)(F)F | 22.0 |
| C[C@@H]1CCC[C@H]2CCC[C@]21CCc1cc(NO)ncc1C(F)(F)F | 32.8 |
| NNc1cccc(/C=C/[C@@]2(C(F)(F)F)CCC[C@@H](CCO)CC2)c1 | 40.5 |